Conformers, calculated (gas phase, atoms numbered as in the SMILES, hydrogens last, machine-learned potential, ±0.004 eV):

O/N=C/[C@@H]1CCC[C@H](CCc2ccnc3c(B(O)O)ccnc23)C1:

conformer: shape | ΔE (eV)
1: H25-O1-N2-C3 -180°; N2-C3-C4-C5 123°; C7-C8-C9-C10 68°; C8-C9-C10-C11 65°; C9-C10-C11-C12 77°; C3 on C4 equatorial; C9 on C8 equatorial; hydrogen bond O19-H···N14 1.86 Å | 0.000
2: H25-O1-N2-C3 1°; N2-C3-C4-C5 -117°; C7-C8-C9-C10 63°; C8-C9-C10-C11 174°; C9-C10-C11-C12 100°; C3 on C4 equatorial; C9 on C8 equatorial; hydrogen bond O19-H···N14 1.86 Å | 0.215

O/N=C\[C@@H]1CCC[C@@H](CCc2ccnc3c(B(O)O)ccnc23)C1:

1: H25-O1-N2-C3 -178°; N2-C3-C4-C5 -85°; C7-C8-C9-C10 -59°; C8-C9-C10-C11 -180°; C9-C10-C11-C12 103°; C3 on C4 equatorial; C9 on C8 axial; hydrogen bond O19-H···N14 1.86 Å | 0.000
2: H25-O1-N2-C3 179°; N2-C3-C4-C5 -161°; C7-C8-C9-C10 -175°; C8-C9-C10-C11 177°; C9-C10-C11-C12 -3°; C3 on C4 axial; C9 on C8 equatorial; hydrogen bond O19-H···N14 1.86 Å | 0.046
3: H25-O1-N2-C3 179°; N2-C3-C4-C5 -154°; C7-C8-C9-C10 -75°; C8-C9-C10-C11 74°; C9-C10-C11-C12 64°; C3 on C4 equatorial; C9 on C8 axial; hydrogen bond O19-H···N14 1.86 Å | 0.078
4: H25-O1-N2-C3 180°; N2-C3-C4-C5 61°; C7-C8-C9-C10 179°; C8-C9-C10-C11 -86°; C9-C10-C11-C12 -57°; C3 on C4 equatorial; C9 on C8 axial; hydrogen bond O18-H···N14 1.86 Å | 0.146
5: H25-O1-N2-C3 -180°; N2-C3-C4-C5 62°; C7-C8-C9-C10 -91°; C8-C9-C10-C11 66°; C9-C10-C11-C12 79°; C3 on C4 equatorial; C9 on C8 axial; hydrogen bond O19-H···N14 1.86 Å | 0.179